**Conformers of C=Cc1ccc2cc(OCC3CCNCC3)ncc2n1, computed (isolated molecules, atoms numbered as in the SMILES, hydrogens last, from a machine-learned potential, ±0.4 kJ/mol)**

| conformer | shape | ΔE (kJ/mol) |
| --- | --- | --- |
| 1 | C1-C2-C3-C4 -1°; C7-C8-O9-C10 -177°; C8-O9-C10-C11 80°; O9-C10-C11-C12 -179°; C10 on C11 equatorial | 0.0 |
| 2 | C1-C2-C3-C4 2°; C7-C8-O9-C10 179°; C8-O9-C10-C11 -179°; O9-C10-C11-C12 62°; C10 on C11 equatorial | 0.2 |
| 3 | C1-C2-C3-C4 -179°; C7-C8-O9-C10 -178°; C8-O9-C10-C11 81°; O9-C10-C11-C12 59°; C10 on C11 equatorial | 1.2 |
| 4 | C1-C2-C3-C4 -180°; C7-C8-O9-C10 -179°; C8-O9-C10-C11 179°; O9-C10-C11-C12 175°; C10 on C11 equatorial | 1.3 |
| 5 | C1-C2-C3-C4 -2°; C7-C8-O9-C10 180°; C8-O9-C10-C11 179°; O9-C10-C11-C12 62°; C10 on C11 equatorial | 2.0 |